# Bond strengths of Clc1ccc(C2OC2C2CO2)cc1 (computed, gas phase, 298.15 K, from a machine-learned potential, ±2 kJ/mol)

bond: radicals formed; bond dissociation enthalpy (kJ/mol)
C-Cl: [Cl] + [c]1ccc(C2OC2C2CO2)cc1; 409.0
C-C: Clc1cc[c]cc1 + [CH]1OC1C1CO1; 463.2
C-C: Clc1ccc(C2[CH]O2)cc1 + [CH]1CO1; 423.7
C-H: Clc1[c]cc(C2OC2C2CO2)cc1 + [H]; 481.9
C-H: Clc1c[c]c(C2OC2C2CO2)cc1 + [H]; 476.6
C-H: Clc1ccc([C]2OC2C2CO2)cc1 + [H]; 405.7
C-H: Clc1ccc(C2O[C]2C2CO2)cc1 + [H]; 425.7
C-H: Clc1ccc(C2OC2[C]2CO2)cc1 + [H]; 427.7
C-H: Clc1ccc(C2OC2C2[CH]O2)cc1 + [H]; 438.4